# Vibrations (computed, isolated molecules, harmonic)

## COC(=O)C#C[C@H]1CCN[C@@H]2CN[C@](O)([Si](C)(C)C)[C@H]12, C14H24N2O3Si

Frequencies (harmonic, cm-1): 10, 30, 45, 64, 83, 94, 110, 120, 131, 139, 141, 161, 161, 174, 185, 196, 203, 225, 238, 245, 272, 282, 308, 313, 320, 345, 348, 369, 434, 470, 485, 505, 529, 571, 587, 608, 638, 676, 686, 689, 700, 709, 758, 765, 774, 777, 834, 842, 861, 866, 870, 874, 892, 928, 932, 951, 1004, 1022, 1039, 1060, 1080, 1101, 1116, 1122, 1126, 1156, 1184, 1199, 1208, 1223, 1231, 1258, 1264, 1271, 1285, 1291, 1296, 1298, 1306, 1326, 1335, 1357, 1366, 1377, 1396, 1425, 1447, 1456, 1460, 1465, 1469, 1477, 1480, 1484, 1484, 1493, 1496, 1507, 1510, 1530, 1765, 2297, 2946, 3019, 3026, 3028, 3030, 3031, 3051, 3063, 3067, 3088, 3096, 3097, 3101, 3104, 3106, 3107, 3108, 3137, 3138, 3150, 3184, 3540, 3559, 3825
Zero-point energy: 10.084 eV
Entropy at 298.15 K (vibrations below 60 cm^-1 counted as 60): 661.8 J/(mol K)
Rotational constants (GHz): 0.413, 0.224, 0.164

## C=C(C(=O)O)[C@H]1CO1, C5H6O3

Frequencies (harmonic, cm-1): 62, 69, 195, 223, 317, 395, 456, 513, 601, 632, 710, 783, 840, 860, 894, 956, 986, 1053, 1101, 1136, 1166, 1175, 1262, 1280, 1387, 1444, 1463, 1528, 1684, 1792, 3115, 3164, 3168, 3216, 3272, 3781
Zero-point energy: 2.894 eV
Entropy at 298.15 K (vibrations below 60 cm^-1 counted as 60): 364.9 J/(mol K)
Rotational constants (GHz): 4.276, 1.454, 1.162

## O=C[C@H]1CS[C@H]2CCO[C@@H](NS(=O)(=O)[C@H]3CCCNC3)C[C@@H]2C1, C15H26N2O4S2

Frequencies (harmonic, cm-1): 26, 35, 47, 49, 72, 96, 106, 122, 125, 144, 182, 197, 206, 243, 249, 255, 272, 279, 291, 308, 337, 344, 370, 384, 393, 413, 422, 441, 443, 459, 476, 517, 537, 549, 601, 618, 633, 650, 714, 742, 761, 780, 802, 803, 827, 859, 861, 871, 890, 900, 912, 925, 951, 953, 957, 974, 981, 987, 1028, 1031, 1045, 1065, 1073, 1081, 1103, 1116, 1117, 1136, 1148, 1155, 1167, 1177, 1183, 1187, 1194, 1216, 1219, 1223, 1245, 1256, 1262, 1292, 1298, 1304, 1311, 1313, 1328, 1331, 1333, 1340, 1361, 1372, 1378, 1379, 1380, 1384, 1386, 1395, 1402, 1413, 1416, 1427, 1441, 1448, 1458, 1480, 1485, 1487, 1490, 1495, 1501, 1508, 1513, 1521, 1768, 2937, 2950, 2979, 2984, 3008, 3016, 3026, 3035, 3039, 3042, 3043, 3043, 3050, 3059, 3063, 3078, 3089, 3091, 3092, 3093, 3094, 3110, 3115, 3122, 3536, 3539
Zero-point energy: 11.415 eV
Entropy at 298.15 K (vibrations below 60 cm^-1 counted as 60): 639.5 J/(mol K)
Rotational constants (GHz): 0.300, 0.193, 0.135

## CS(=O)(=O)CC(=O)NCCl, C4H8ClNO3S

Frequencies (harmonic, cm-1): 38, 49, 63, 101, 140, 199, 250, 275, 293, 340, 372, 438, 460, 516, 562, 632, 706, 722, 739, 807, 860, 920, 975, 991, 1039, 1117, 1153, 1192, 1262, 1283, 1290, 1349, 1358, 1381, 1434, 1461, 1463, 1482, 1580, 1766, 3062, 3072, 3125, 3157, 3169, 3176, 3201, 3576
Zero-point energy: 3.632 eV
Entropy at 298.15 K (vibrations below 60 cm^-1 counted as 60): 445.0 J/(mol K)
Rotational constants (GHz): 2.215, 0.465, 0.439

## NS(=O)(=O)c1ccccc1C[C@](C=O)(C[C@H]1CCSCN1)C(=O)O, C15H20N2O5S2

Frequencies (harmonic, cm-1): 40, 45, 66, 75, 83, 92, 105, 116, 128, 141, 158, 160, 191, 206, 240, 250, 278, 281, 287, 314, 327, 332, 351, 365, 376, 401, 419, 433, 444, 459, 486, 501, 512, 556, 574, 582, 606, 664, 669, 678, 688, 703, 708, 737, 763, 783, 786, 797, 828, 842, 855, 858, 871, 902, 914, 918, 941, 966, 995, 1020, 1026, 1042, 1062, 1071, 1084, 1092, 1119, 1123, 1130, 1139, 1159, 1167, 1185, 1188, 1191, 1223, 1233, 1245, 1262, 1286, 1299, 1317, 1320, 1328, 1338, 1354, 1366, 1376, 1386, 1391, 1406, 1439, 1467, 1469, 1475, 1477, 1482, 1487, 1500, 1514, 1536, 1606, 1618, 1642, 1736, 1815, 2995, 3031, 3039, 3046, 3056, 3057, 3082, 3096, 3102, 3114, 3137, 3192, 3201, 3207, 3219, 3226, 3391, 3429, 3530, 3600
Zero-point energy: 9.595 eV
Entropy at 298.15 K (vibrations below 60 cm^-1 counted as 60): 647.5 J/(mol K)
Rotational constants (GHz): 0.263, 0.206, 0.139

## NS(=O)(=O)c1ccccc1C[C@](C=O)(C[C@@H]1CCSCN1)C(=O)O, C15H20N2O5S2

Frequencies (harmonic, cm-1): 23, 41, 56, 63, 68, 74, 90, 117, 122, 132, 151, 162, 169, 186, 219, 222, 246, 268, 280, 310, 317, 319, 337, 354, 391, 398, 403, 427, 439, 445, 490, 494, 507, 544, 569, 585, 592, 609, 631, 674, 686, 724, 729, 737, 772, 780, 796, 798, 834, 863, 884, 892, 901, 912, 931, 955, 975, 990, 1016, 1017, 1040, 1063, 1069, 1078, 1087, 1092, 1100, 1108, 1135, 1149, 1156, 1162, 1183, 1184, 1193, 1221, 1238, 1251, 1261, 1299, 1309, 1320, 1324, 1332, 1345, 1359, 1369, 1388, 1394, 1409, 1417, 1418, 1471, 1473, 1476, 1478, 1481, 1484, 1507, 1515, 1522, 1593, 1617, 1643, 1785, 1786, 2934, 2965, 3012, 3019, 3028, 3039, 3049, 3068, 3084, 3106, 3113, 3124, 3158, 3182, 3196, 3209, 3223, 3493, 3532, 3646
Zero-point energy: 9.558 eV
Entropy at 298.15 K (vibrations below 60 cm^-1 counted as 60): 661.4 J/(mol K)
Rotational constants (GHz): 0.226, 0.210, 0.164